Computed conformers (isolated molecules, atoms numbered as in the SMILES, hydrogens last, from a machine-learned potential, ±0.1 kcal/mol)

CC[C@H]1O[C@H](C(F)(F)F)[C@](F)(C(=O)OC)C[C@H]1CCO

conformer: shape | ΔE (kcal/mol)
1: C1-C2-C3-O4 68°; O4-C5-C6-F7 45°; C5-C10-C12-O13 84°; C10-C12-O14-C15 175°; C16-C17-C18-C19 -48°; C2 on C3 equatorial; C6 on C5 axial; F11 on C10 axial; C12 on C10 equatorial; C18 on C17 axial | 0.00
2: C1-C2-C3-O4 178°; O4-C5-C6-F7 164°; C5-C10-C12-O13 83°; C10-C12-O14-C15 174°; C16-C17-C18-C19 -48°; C2 on C3 equatorial; C6 on C5 axial; F11 on C10 axial; C12 on C10 equatorial; C18 on C17 axial | 0.26
3: C1-C2-C3-O4 51°; O4-C5-C6-F7 62°; C5-C10-C12-O13 -85°; C10-C12-O14-C15 -175°; C16-C17-C18-C19 -170°; C2 on C3 axial; C6 on C5 equatorial; F11 on C10 equatorial; C12 on C10 axial; C18 on C17 equatorial | 0.70
4: C1-C2-C3-O4 67°; O4-C5-C6-F7 43°; C5-C10-C12-O13 -106°; C10-C12-O14-C15 -177°; C16-C17-C18-C19 -52°; C2 on C3 equatorial; C6 on C5 axial; F11 on C10 axial; C12 on C10 equatorial; C18 on C17 axial | 0.75
5: C1-C2-C3-O4 179°; O4-C5-C6-F7 162°; C5-C10-C12-O13 -107°; C10-C12-O14-C15 -177°; C16-C17-C18-C19 -52°; C2 on C3 equatorial; C6 on C5 axial; F11 on C10 axial; C12 on C10 equatorial; C18 on C17 axial | 1.00

CC[C@H]1O[C@H](C(F)(F)F)[C@](F)(C(=O)OC)C[C@@H]1CCO

1: C1-C2-C3-O4 -68°; O4-C5-C6-F7 -76°; C5-C10-C12-O13 -108°; C10-C12-O14-C15 -177°; C16-C17-C18-C19 55°; C2 on C3 equatorial; C6 on C5 axial; F11 on C10 axial; C12 on C10 equatorial; C18 on C17 equatorial | 0.00
2: C1-C2-C3-O4 -67°; O4-C5-C6-F7 -76°; C5-C10-C12-O13 -110°; C10-C12-O14-C15 -177°; C16-C17-C18-C19 57°; C2 on C3 equatorial; C6 on C5 axial; F11 on C10 axial; C12 on C10 equatorial; C18 on C17 equatorial | 0.71
3: C1-C2-C3-O4 -69°; O4-C5-C6-F7 164°; C5-C10-C12-O13 80°; C10-C12-O14-C15 175°; C16-C17-C18-C19 55°; C2 on C3 equatorial; C6 on C5 axial; F11 on C10 axial; C12 on C10 equatorial; C18 on C17 equatorial | 0.79
4: C1-C2-C3-O4 62°; O4-C5-C6-F7 -75°; C5-C10-C12-O13 -111°; C10-C12-O14-C15 -178°; C16-C17-C18-C19 -79°; C2 on C3 equatorial; C6 on C5 axial; F11 on C10 axial; C12 on C10 equatorial; C18 on C17 equatorial | 0.87
5: C1-C2-C3-O4 -68°; O4-C5-C6-F7 164°; C5-C10-C12-O13 81°; C10-C12-O14-C15 175°; C16-C17-C18-C19 57°; C2 on C3 equatorial; C6 on C5 axial; F11 on C10 axial; C12 on C10 equatorial; C18 on C17 equatorial | 1.40